Computed conformers of COC/C(=C/C(C)C)C1CC1 (isolated molecules, atoms numbered as in the SMILES, hydrogens last, from a machine-learned potential, ±0.4 kJ/mol)

| conformer | shape | relative energy (kJ/mol) |
| --- | --- | --- |
| 1 | C1-O2-C3-C4 -68°; O2-C3-C4-C5 119°; C4-C5-C6-C7 121°; C3-C4-C9-C10 -61° | 0.00 |
| 2 | C1-O2-C3-C4 175°; O2-C3-C4-C5 118°; C4-C5-C6-C7 122°; C3-C4-C9-C10 -62° | 1.38 |
| 3 | C1-O2-C3-C4 178°; O2-C3-C4-C5 -3°; C4-C5-C6-C7 -121°; C3-C4-C9-C10 60° | 2.06 |
| 4 | C1-O2-C3-C4 -81°; O2-C3-C4-C5 -10°; C4-C5-C6-C7 119°; C3-C4-C9-C10 130° | 2.86 |
| 5 | C1-O2-C3-C4 -82°; O2-C3-C4-C5 -10°; C4-C5-C6-C7 -117°; C3-C4-C9-C10 -131° | 3.92 |